Enthalpies of isomers, computed (gas phase, 298.15 K)

C8H9N7OS (±3 kJ/mol):

isomer                        ΔH relative to the lowest isomer listed (kJ/mol)
N#Cn1ncc(OCCCNc2cnsn2)n1      0.0
NN/C(=C(/NO)c1cnncn1)c1nccs1  153.6

C13H17NO2 (±3 kJ/mol):

isomer                                ΔH relative to the lowest isomer listed (kJ/mol)
CC(=O)CNC(=O)c1cccc(C(C)C)c1          0.0
CC(=O)CCN(C=O)Cc1ccc(C)cc1            35.6
COC[C@@H]1CC[C@H](c2ccc(N)cc2)C1=O    101.1
C=CCC(=O)N(C)Cc1ccc(OC)cc1            154.8
CC(C)(C)C/C=C/c1cccc([N+](=O)[O-])c1  334.3
C=CCC[C@@H](Cc1ccccc1)C[N+](=O)[O-]   359.5

C18H26N2O3S (±1.4 kJ/mol):

isomer                                                        ΔH relative to the lowest isomer listed (kJ/mol)
CN[C@@H](C(=O)[C@H]1CCC[C@@H]2CC[C@@H]2C1)c1ccccc1S(N)(=O)=O  0.0
CN[C@@H](C(=O)[C@@H]1CCC[C@H]2CC[C@@H]2C1)c1ccccc1S(N)(=O)=O  5.2
CN[C@@H](C(=O)[C@@H]1CCC[C@H]2CC[C@H]2C1)c1ccccc1S(N)(=O)=O   19.1
CN[C@@H](C(=O)[C@@H]1CCC[C@@H]2CC[C@H]2C1)c1ccccc1S(N)(=O)=O  23.8

C10H13N (±2 kJ/mol):

isomer                         ΔH relative to the lowest isomer listed (kJ/mol)
C=Cc1cc(C(C)C)ccn1             0.0
C=CCNc1cccc(C)c1               26.5
Cc1ncccc1C1CCC1                32.4
C=C[C@@H]1C=CCC[C@H]1CC#N      63.0
CC#Cc1ccc(C(C)C)[nH]1          103.1
CN(C)[C@@H]1C=CC2=CC=C[C@H]21  161.7

C9H9NO3 (±1 kJ/mol):

isomer                                   ΔH relative to the lowest isomer listed (kJ/mol)
CC#C[C@@H]1C(=O)NC(=O)[C@H]1[C@@H]1CO1   0.0
CC#C[C@@H]1C(=O)NC(=O)[C@H]1[C@H]1CO1    3.5
CC#C[C@@H]1C(=O)NC(=O)[C@@H]1[C@@H]1CO1  7.2
CC#C[C@@H]1C(=O)NC(=O)[C@@H]1[C@H]1CO1   9.2

C6H8N2O2S (±0.9 kJ/mol):

isomer                     ΔH relative to the lowest isomer listed (kJ/mol)
CS(=O)(=O)/C=C/c1c[nH]cn1  0.0
CS(=O)(=O)/C=C\c1c[nH]cn1  12.9